Bond dissociation enthalpies, computed (gas phase, 298.15 K, some bonds left out, from a machine-learned potential, ±2 kJ/mol):

CCC(C)(C)Br:

{"bond": "C-Br", "radicals_formed": "CC[C](C)C + [Br]", "bond_dissociation_enthalpy_kj_per_mol": 298.7}
{"bond": "C-C", "radicals_formed": "[CH2]C + C[C](C)Br", "bond_dissociation_enthalpy_kj_per_mol": 364.9}
{"bond": "C-C", "radicals_formed": "[CH3] + [CH2]C(C)(C)Br", "bond_dissociation_enthalpy_kj_per_mol": 365.6}
{"bond": "C-C", "radicals_formed": "CC[C](C)Br + [CH3]", "bond_dissociation_enthalpy_kj_per_mol": 369.0}
{"bond": "C-H", "radicals_formed": "C[CH]C(C)(C)Br + [H]", "bond_dissociation_enthalpy_kj_per_mol": 401.3}
{"bond": "C-H", "radicals_formed": "[CH2]C(C)(Br)CC + [H]", "bond_dissociation_enthalpy_kj_per_mol": 417.5}
{"bond": "C-H", "radicals_formed": "[CH2]CC(C)(C)Br + [H]", "bond_dissociation_enthalpy_kj_per_mol": 424.0}

Cc1cnc(N(O)C=NO)c2c1SCC2C(N)=O:

{"bond": "N-O", "radicals_formed": "Cc1cnc([N]C=NO)c2c1SCC2C(N)=O + [OH]", "bond_dissociation_enthalpy_kj_per_mol": 175.7}
{"bond": "N-O", "radicals_formed": "Cc1cnc(N(O)C=[N])c2c1SCC2C(N)=O + [OH]", "bond_dissociation_enthalpy_kj_per_mol": 261.2}
{"bond": "C-N", "radicals_formed": "Cc1cnc([N]O)c2c1SCC2C(N)=O + [CH]=NO", "bond_dissociation_enthalpy_kj_per_mol": 280.8}
{"bond": "O-H", "radicals_formed": "Cc1cnc(N([O])C=NO)c2c1SCC2C(N)=O + [H]", "bond_dissociation_enthalpy_kj_per_mol": 310.0}
{"bond": "C-C", "radicals_formed": "Cc1cnc(N(O)C=NO)c2c1SC[CH]2 + N[C]=O", "bond_dissociation_enthalpy_kj_per_mol": 313.1}
{"bond": "C-N", "radicals_formed": "Cc1cn[c]c2c1SCC2C(N)=O + O[N]C=NO", "bond_dissociation_enthalpy_kj_per_mol": 318.7}
{"bond": "C-H", "radicals_formed": "Cc1cnc(N(O)C=NO)c2c1SC[C]2C(N)=O + [H]", "bond_dissociation_enthalpy_kj_per_mol": 359.4}
{"bond": "O-H", "radicals_formed": "Cc1cnc(N(O)C=N[O])c2c1SCC2C(N)=O + [H]", "bond_dissociation_enthalpy_kj_per_mol": 363.1}
{"bond": "C-H", "radicals_formed": "[CH2]c1cnc(N(O)C=NO)c2c1SCC2C(N)=O + [H]", "bond_dissociation_enthalpy_kj_per_mol": 378.2}
{"bond": "C-H", "radicals_formed": "Cc1cnc(N(O)C=NO)c2c1S[CH]C2C(N)=O + [H]", "bond_dissociation_enthalpy_kj_per_mol": 394.0}
{"bond": "C-N", "radicals_formed": "Cc1cnc(N(O)C=NO)c2c1SCC2[C]=O + [NH2]", "bond_dissociation_enthalpy_kj_per_mol": 428.2}
{"bond": "C-C", "radicals_formed": "[CH3] + NC(=O)C1CSc2[c]cnc(N(O)C=NO)c21", "bond_dissociation_enthalpy_kj_per_mol": 450.7}
{"bond": "C-H", "radicals_formed": "Cc1cnc(N(O)[C]=NO)c2c1SCC2C(N)=O + [H]", "bond_dissociation_enthalpy_kj_per_mol": 452.1}
{"bond": "C-H", "radicals_formed": "Cc1[c]nc(N(O)C=NO)c2c1SCC2C(N)=O + [H]", "bond_dissociation_enthalpy_kj_per_mol": 457.3}
{"bond": "N-H", "radicals_formed": "Cc1cnc(N(O)C=NO)c2c1SCC2C([NH])=O + [H]", "bond_dissociation_enthalpy_kj_per_mol": 482.5}

CN(C)c1ccc2cc(C(N)=O)oc2c1:

{"bond": "C-N", "radicals_formed": "[CH3] + C[N]c1ccc2cc(C(N)=O)oc2c1", "bond_dissociation_enthalpy_kj_per_mol": 285.3}
{"bond": "C-H", "radicals_formed": "[CH2]N(C)c1ccc2cc(C(N)=O)oc2c1 + [H]", "bond_dissociation_enthalpy_kj_per_mol": 376.9}
{"bond": "C-N", "radicals_formed": "C[N]C + NC(=O)c1cc2cc[c]cc2o1", "bond_dissociation_enthalpy_kj_per_mol": 396.9}
{"bond": "C-N", "radicals_formed": "CN(C)c1ccc2cc([C]=O)oc2c1 + [NH2]", "bond_dissociation_enthalpy_kj_per_mol": 419.4}
{"bond": "C-C", "radicals_formed": "CN(C)c1ccc2c[c]oc2c1 + N[C]=O", "bond_dissociation_enthalpy_kj_per_mol": 461.5}
{"bond": "C-H", "radicals_formed": "CN(C)c1[c]cc2cc(C(N)=O)oc2c1 + [H]", "bond_dissociation_enthalpy_kj_per_mol": 467.0}
{"bond": "N-H", "radicals_formed": "CN(C)c1ccc2cc(C([NH])=O)oc2c1 + [H]", "bond_dissociation_enthalpy_kj_per_mol": 471.4}
{"bond": "C-H", "radicals_formed": "CN(C)c1c[c]c2cc(C(N)=O)oc2c1 + [H]", "bond_dissociation_enthalpy_kj_per_mol": 474.3}
{"bond": "C-H", "radicals_formed": "CN(C)c1[c]c2oc(C(N)=O)cc2cc1 + [H]", "bond_dissociation_enthalpy_kj_per_mol": 477.4}
{"bond": "C-H", "radicals_formed": "CN(C)c1ccc2[c]c(C(N)=O)oc2c1 + [H]", "bond_dissociation_enthalpy_kj_per_mol": 507.2}

O=CCC(=O)OO[N+](=O)[O-]:

{"bond": "N-O", "radicals_formed": "[O]OC(=O)CC=O + O=[N+][O-]", "bond_dissociation_enthalpy_kj_per_mol": 118.8}
{"bond": "O-O", "radicals_formed": "[O]C(=O)CC=O + [O][N+](=O)[O-]", "bond_dissociation_enthalpy_kj_per_mol": 128.7}
{"bond": "C-C", "radicals_formed": "[CH]=O + [CH2]C(=O)OO[N+](=O)[O-]", "bond_dissociation_enthalpy_kj_per_mol": 321.9}
{"bond": "C-H", "radicals_formed": "O=[C]CC(=O)OO[N+](=O)[O-] + [H]", "bond_dissociation_enthalpy_kj_per_mol": 378.7}
{"bond": "C-H", "radicals_formed": "O=C[CH]C(=O)OO[N+](=O)[O-] + [H]", "bond_dissociation_enthalpy_kj_per_mol": 383.8}

NC(=O)c1ccc(Br)o1:

{"bond": "C-Br", "radicals_formed": "NC(=O)c1cc[c]o1 + [Br]", "bond_dissociation_enthalpy_kj_per_mol": 358.9}
{"bond": "C-N", "radicals_formed": "[NH2] + O=[C]c1ccc(Br)o1", "bond_dissociation_enthalpy_kj_per_mol": 421.2}
{"bond": "C-C", "radicals_formed": "N[C]=O + Brc1cc[c]o1", "bond_dissociation_enthalpy_kj_per_mol": 462.5}
{"bond": "N-H", "radicals_formed": "[NH]C(=O)c1ccc(Br)o1 + [H]", "bond_dissociation_enthalpy_kj_per_mol": 474.6}
{"bond": "C-H", "radicals_formed": "NC(=O)c1c[c]c(Br)o1 + [H]", "bond_dissociation_enthalpy_kj_per_mol": 507.7}
{"bond": "C-H", "radicals_formed": "NC(=O)c1[c]cc(Br)o1 + [H]", "bond_dissociation_enthalpy_kj_per_mol": 507.8}

CC(C)(C)C1CCC(=O)C(N)C1:

{"bond": "C-H", "radicals_formed": "CC(C)(C)C1CCC(=O)[C](N)C1 + [H]", "bond_dissociation_enthalpy_kj_per_mol": 310.7}
{"bond": "C-N", "radicals_formed": "CC(C)(C)C1C[CH]C(=O)CC1 + [NH2]", "bond_dissociation_enthalpy_kj_per_mol": 329.2}
{"bond": "C-C", "radicals_formed": "C[C](C)C + NC1C[CH]CCC1=O", "bond_dissociation_enthalpy_kj_per_mol": 348.7}
{"bond": "C-C", "radicals_formed": "[CH3] + C[C](C)C1CCC(=O)C(N)C1", "bond_dissociation_enthalpy_kj_per_mol": 358.5}
{"bond": "C-H", "radicals_formed": "CC(C)(C)C1C[CH]C(=O)C(N)C1 + [H]", "bond_dissociation_enthalpy_kj_per_mol": 382.2}
{"bond": "C-H", "radicals_formed": "CC(C)(C)[C]1CCC(=O)C(N)C1 + [H]", "bond_dissociation_enthalpy_kj_per_mol": 408.0}
{"bond": "C-H", "radicals_formed": "CC(C)(C)C1[CH]CC(=O)C(N)C1 + [H]", "bond_dissociation_enthalpy_kj_per_mol": 410.6}
{"bond": "C-H", "radicals_formed": "CC(C)(C)C1[CH]C(N)C(=O)CC1 + [H]", "bond_dissociation_enthalpy_kj_per_mol": 411.5}
{"bond": "N-H", "radicals_formed": "CC(C)(C)C1CCC(=O)C([NH])C1 + [H]", "bond_dissociation_enthalpy_kj_per_mol": 421.1}
{"bond": "C-H", "radicals_formed": "[CH2]C(C)(C)C1CCC(=O)C(N)C1 + [H]", "bond_dissociation_enthalpy_kj_per_mol": 425.0}